Calculated positions (Å) and forces (eV/Å, ±0.009), a distorted molecule. Atoms in the order of the SMILES, hydrogens last

## OC[C@@H](CBr)c1cccs1

Energy above the relaxed shape: 3.554 eV

{"atoms": ["O", "C", "C", "C", "Br", "C", "C", "C", "C", "S", "H", "H", "H", "H", "H", "H", "H", "H", "H"],
 "positions": [[-1.66, -1.616, -0.779], [-0.961, -0.582, -1.697], [-0.405, 0.508, -0.921], [-1.46, 1.086, -0.145], [-2.775, 2.068, -1.42], [0.634, 0.29, 0.092], [0.551, -0.337, 1.302], [1.775, -0.64, 2.102], [2.806, -0.245, 1.215], [2.291, 0.353, -0.434], [-0.768, -2.013, -0.223], [-0.175, -1.085, -2.169], [-1.648, -0.362, -2.418], [-0.004, 1.177, -1.667], [-1.0, 2.185, 0.351], [-2.085, 0.687, 0.498], [-0.504, -0.429, 1.758], [1.957, -0.907, 3.018], [3.808, -0.321, 1.31]],
 "forces": [[4.921, -0.011, 0.845], [0.263, -4.608, 2.693], [-0.153, 0.57, 0.152], [1.32, 9.887, -1.55], [0.314, -0.616, 0.482], [2.431, -2.499, -0.142], [-2.326, -0.093, 3.122], [-0.273, 3.752, -9.706], [-3.605, -0.229, -0.816], [0.358, -0.52, 2.761], [-3.871, 1.558, -2.184], [1.212, -1.045, -0.873], [-1.962, 1.143, -1.444], [-0.042, 0.792, -0.016], [-1.391, -3.382, -0.973], [-2.394, -2.721, 2.796], [1.812, -0.134, -0.657], [0.368, -1.656, 4.89], [3.018, -0.186, 0.622]]}